Computed tautomeric equilibria (isolated molecules, 298.15 K, from a machine-learned potential, ±2 kJ/mol):

tautomer A	tautomer B	ΔH (A to B) (kJ/mol)	ΔG (A to B) (kJ/mol)	B at equilibrium (%)
[N-]=[N+]=NC(O)=C1CCCC1S	[N-]=[N+]=NC(=O)C1CCCC1S	-63	-64	>99